Acidities (calculated, gas phase, 298.15 K, machine-learned potential, ±0.6 kcal/mol):

**O=C(O)c1cnc(-c2ccccc2)cn1**

| ion formed | atom | deprotonation enthalpy (kcal/mol) |
| --- | --- | --- |
| O=C([O-])c1cnc(-c2ccccc2)cn1 | O | 337.7 |

**O=C(O)c1cnc(Br)cn1**

| ion formed | atom | deprotonation enthalpy (kcal/mol) |
| --- | --- | --- |
| O=C([O-])c1cnc(Br)cn1 | O | 332.8 |

**O=C(O)c1cnc(C(F)(F)F)cn1**

| ion formed | atom | deprotonation enthalpy (kcal/mol) |
| --- | --- | --- |
| O=C([O-])c1cnc(C(F)(F)F)cn1 | O | 330.1 |